Bonds broken and formed (calculated, isolated molecules, 298.15 K, bond dissociation enthalpies in kJ/mol, ±2 kJ/mol):

C1OC2CNCC2S1 + CCl -> C + ClC12CNCC1OCS2
Broken: H-C in C1OC2CNCC2S1 391.4, C-Cl in CCl 349.7
Formed: H-C in C 438.0, C-Cl in ClC12CNCC1OCS2 325.2
ΔH = 741.1 - 763.2 = -22.1 kJ/mol